## Conformers (computed, gas phase, atoms numbered as in the SMILES, hydrogens last, ±0.1 kcal/mol)

### CSCC(=O)/C=C/CNC(C)=O

{"conformer": "1", "shape": "C1-S2-C3-C4 68°; S2-C3-C4-O5 -96°; C3-C4-C6-C7 2°; C6-C7-C8-N9 123°; C7-C8-N9-C10 81°", "delta_e_kcal_per_mol": 0.00}
{"conformer": "2", "shape": "C1-S2-C3-C4 67°; S2-C3-C4-O5 -96°; C3-C4-C6-C7 0°; C6-C7-C8-N9 121°; C7-C8-N9-C10 75°", "delta_e_kcal_per_mol": 0.04}
{"conformer": "3", "shape": "C1-S2-C3-C4 65°; S2-C3-C4-O5 -104°; C3-C4-C6-C7 177°; C6-C7-C8-N9 -124°; C7-C8-N9-C10 -123°", "delta_e_kcal_per_mol": 0.20}
{"conformer": "4", "shape": "C1-S2-C3-C4 66°; S2-C3-C4-O5 -103°; C3-C4-C6-C7 176°; C6-C7-C8-N9 109°; C7-C8-N9-C10 -79°", "delta_e_kcal_per_mol": 0.31}
{"conformer": "5", "shape": "C1-S2-C3-C4 67°; S2-C3-C4-O5 -96°; C3-C4-C6-C7 0°; C6-C7-C8-N9 -124°; C7-C8-N9-C10 -80°", "delta_e_kcal_per_mol": 0.46}

### CSCC(=O)/C=C\CNC(C)=O

{"conformer": "1", "shape": "C1-S2-C3-C4 66°; S2-C3-C4-O5 -104°; C3-C4-C6-C7 -168°; C6-C7-C8-N9 -73°; C7-C8-N9-C10 -74°; hydrogen bond N9-H···O5 2.25 Å", "delta_e_kcal_per_mol": 0.00}
{"conformer": "2", "shape": "C1-S2-C3-C4 64°; S2-C3-C4-O5 -106°; C3-C4-C6-C7 -168°; C6-C7-C8-N9 -73°; C7-C8-N9-C10 -76°; hydrogen bond N9-H···O5 2.25 Å", "delta_e_kcal_per_mol": 0.01}
{"conformer": "3", "shape": "C1-S2-C3-C4 67°; S2-C3-C4-O5 -99°; C3-C4-C6-C7 134°; C6-C7-C8-N9 -106°; C7-C8-N9-C10 72°", "delta_e_kcal_per_mol": 1.90}
{"conformer": "4", "shape": "C1-S2-C3-C4 -66°; S2-C3-C4-O5 1°; C3-C4-C6-C7 -163°; C6-C7-C8-N9 -76°; C7-C8-N9-C10 -75°; hydrogen bond N9-H···O5 2.29 Å", "delta_e_kcal_per_mol": 1.94}
{"conformer": "5", "shape": "C1-S2-C3-C4 -69°; S2-C3-C4-O5 7°; C3-C4-C6-C7 164°; C6-C7-C8-N9 75°; C7-C8-N9-C10 76°; hydrogen bond N9-H···O5 2.27 Å", "delta_e_kcal_per_mol": 2.05}

### CSCC(=O)/C=C/CO

{"conformer": "1", "shape": "C1-S2-C3-C4 -66°; S2-C3-C4-O5 104°; C3-C4-C6-C7 -177°; C6-C7-C8-O9 4°; C7-C8-O9-H19 64°", "delta_e_kcal_per_mol": 0.00}
{"conformer": "2", "shape": "C1-S2-C3-C4 65°; S2-C3-C4-O5 -103°; C3-C4-C6-C7 178°; C6-C7-C8-O9 1°; C7-C8-O9-H19 179°", "delta_e_kcal_per_mol": 0.37}
{"conformer": "3", "shape": "C1-S2-C3-C4 -64°; S2-C3-C4-O5 98°; C3-C4-C6-C7 2°; C6-C7-C8-O9 5°; C7-C8-O9-H19 65°", "delta_e_kcal_per_mol": 1.03}
{"conformer": "4", "shape": "C1-S2-C3-C4 -66°; S2-C3-C4-O5 96°; C3-C4-C6-C7 -1°; C6-C7-C8-O9 -125°; C7-C8-O9-H19 59°", "delta_e_kcal_per_mol": 1.09}
{"conformer": "5", "shape": "C1-S2-C3-C4 66°; S2-C3-C4-O5 -96°; C3-C4-C6-C7 -1°; C6-C7-C8-O9 -124°; C7-C8-O9-H19 63°", "delta_e_kcal_per_mol": 1.15}